Computed conformers (isolated molecules, atoms numbered as in the SMILES, hydrogens last, ±0.004 eV):

**CSN1CCN([N+](=O)[O-])CC1**

| conformer | shape | relative energy (eV) |
| --- | --- | --- |
| 1 | C1-S2-N3-C4 -66°; C5-N6-N7-O8 -159° | 0.000 |
| 2 | C1-S2-N3-C4 -66°; C5-N6-N7-O8 157° | 0.004 |
| 3 | C1-S2-N3-C4 125°; C5-N6-N7-O8 25° | 0.046 |
| 4 | C1-S2-N3-C4 111°; C5-N6-N7-O8 -26° | 0.064 |
| 5 | C1-S2-N3-C4 114°; C5-N6-N7-O8 -24° | 0.066 |

**CCCCc1ccc([N+](=O)[O-])c(S(C)(=O)=O)c1**

| conformer | shape | relative energy (eV) |
| --- | --- | --- |
| 1 | C1-C2-C3-C4 178°; C2-C3-C4-C5 64°; C3-C4-C5-C6 -103°; C7-C8-N9-O10 47°; C8-C12-S13-C14 -86° | 0.000 |
| 2 | C1-C2-C3-C4 -180°; C2-C3-C4-C5 -180°; C3-C4-C5-C6 -89°; C7-C8-N9-O10 -130°; C8-C12-S13-C14 -86° | 0.001 |

**C/N=C(\CCC(=O)O)C1CC1**

| conformer | shape | relative energy (eV) |
| --- | --- | --- |
| 1 | N2-C3-C4-C5 99°; C3-C4-C5-C6 176°; C4-C5-C6-O7 -2°; C5-C6-O8-H19 180°; N2-C3-C9-C10 -38° | 0.000 |
| 2 | N2-C3-C4-C5 101°; C3-C4-C5-C6 177°; C4-C5-C6-O7 -4°; C5-C6-O8-H19 180°; N2-C3-C9-C10 26° | 0.000 |
| 3 | N2-C3-C4-C5 -97°; C3-C4-C5-C6 -176°; C4-C5-C6-O7 0°; C5-C6-O8-H19 180°; N2-C3-C9-C10 -29° | 0.001 |
| 4 | N2-C3-C4-C5 -96°; C3-C4-C5-C6 -76°; C4-C5-C6-O7 -36°; C5-C6-O8-H19 177°; N2-C3-C9-C10 -12° | 0.019 |
| 5 | N2-C3-C4-C5 -119°; C3-C4-C5-C6 59°; C4-C5-C6-O7 -125°; C5-C6-O8-H19 180°; N2-C3-C9-C10 -11° | 0.033 |

**CCCOC(=N)CCOC**

| conformer | shape | relative energy (eV) |
| --- | --- | --- |
| 1 | C1-C2-C3-O4 63°; C2-C3-O4-C5 -179°; C3-O4-C5-N6 -3°; O4-C5-C7-C8 157°; C5-C7-C8-O9 68°; hydrogen bond N6-H···O9 2.19 Å | 0.000 |
| 2 | C1-C2-C3-O4 -65°; C2-C3-O4-C5 180°; C3-O4-C5-N6 -3°; O4-C5-C7-C8 155°; C5-C7-C8-O9 68°; hydrogen bond N6-H···O9 2.20 Å | 0.001 |
| 3 | C1-C2-C3-O4 -177°; C2-C3-O4-C5 -83°; C3-O4-C5-N6 -1°; O4-C5-C7-C8 -68°; C5-C7-C8-O9 180° | 0.046 |
| 4 | C1-C2-C3-O4 -177°; C2-C3-O4-C5 -83°; C3-O4-C5-N6 2°; O4-C5-C7-C8 -164°; C5-C7-C8-O9 -60°; hydrogen bond N6-H···O9 2.17 Å | 0.058 |
| 5 | C1-C2-C3-O4 -65°; C2-C3-O4-C5 104°; C3-O4-C5-N6 0°; O4-C5-C7-C8 -69°; C5-C7-C8-O9 180° | 0.087 |

**CSCC(=N)OCBr**

| conformer | shape | relative energy (eV) |
| --- | --- | --- |
| 1 | C1-S2-C3-C4 72°; S2-C3-C4-N5 15°; C3-C4-O6-C7 175°; C4-O6-C7-Br8 -83° | 0.000 |
| 2 | C1-S2-C3-C4 62°; S2-C3-C4-N5 -104°; C3-C4-O6-C7 -169°; C4-O6-C7-Br8 80° | 0.060 |
| 3 | C1-S2-C3-C4 -73°; S2-C3-C4-N5 -15°; C3-C4-O6-C7 178°; C4-O6-C7-Br8 179° | 0.081 |
| 4 | C1-S2-C3-C4 71°; S2-C3-C4-N5 -97°; C3-C4-O6-C7 -168°; C4-O6-C7-Br8 -79° | 0.135 |
| 5 | C1-S2-C3-C4 -180°; S2-C3-C4-N5 0°; C3-C4-O6-C7 180°; C4-O6-C7-Br8 180° | 0.194 |

**CC(=O)[C@H]1CNCC[C@H]1C(F)(F)F**

| conformer | shape | relative energy (eV) |
| --- | --- | --- |
| 1 | C1-C2-C4-C5 125°; C8-C9-C10-F11 -179°; C2 on C4 axial; C10 on C9 equatorial; hydrogen bond N6-H···O3 2.30 Å | 0.000 |
| 2 | C1-C2-C4-C5 168°; C8-C9-C10-F11 -175°; C2 on C4 equatorial; C10 on C9 axial | 0.129 |
| 3 | C1-C2-C4-C5 73°; C8-C9-C10-F11 174°; C2 on C4 axial; C10 on C9 equatorial | 0.148 |
| 4 | C1-C2-C4-C5 -18°; C8-C9-C10-F11 -176°; C2 on C4 equatorial; C10 on C9 axial | 0.162 |